# Geometry, computed (gas phase, Å, at the energy minimum)

22
C7H12O3
O -0.78 -1.81 1.13
H 0.93 -0.49 -0.33
C 1.27 0.45 -2.91
H -0.75 -2.48 3.54
H 1.88 -0.41 -2.62
H -0.24 2.10 0.53
C -0.72 -0.98 2.02
O 0.20 0.05 -3.74
C -0.72 -1.39 3.47
C 0.81 1.18 -1.66
H -1.16 -1.11 -0.62
H 1.90 1.11 -3.51
H -0.44 -0.37 -3.16
H 1.67 1.68 -1.19
H -0.91 1.13 2.58
C 0.19 0.26 -0.63
C -0.25 1.02 0.60
O -0.92 -0.40 -1.24
H 0.09 1.95 -1.94
C -0.65 0.48 1.76
H 0.18 -1.01 3.96
H -1.58 -0.96 3.97
SMILES: CC(=O)/C=C\[C@@H](O)CCO

15
C5H8FN
H -0.63 -0.12 2.06
C 1.36 2.08 -1.37
C -0.50 -0.08 0.99
C 0.28 0.90 0.49
H 0.37 -2.51 0.38
H -0.80 -2.75 1.47
F 1.91 2.99 -0.55
N -0.64 -2.52 0.50
H -2.23 -1.19 0.45
H 0.72 1.61 1.18
C -1.16 -1.18 0.22
H -1.08 -1.01 -0.85
H 0.20 0.43 -1.66
C 0.59 1.10 -0.91
H 1.62 2.25 -2.40
SMILES: NC/C=C\C=C/F

15
C5H8FN
H -0.06 1.08 -1.18
F 2.25 -2.93 -1.07
H -2.16 2.34 -1.25
C 1.00 -1.17 -0.19
N -1.99 1.73 -0.46
H -0.78 1.00 1.82
C 0.35 -0.52 0.94
C 1.65 -2.33 -0.03
H 1.76 -2.87 0.89
H -2.45 0.85 -0.67
C -0.55 1.50 -0.30
H 0.97 -0.73 -1.17
C -0.32 0.64 0.90
H 0.42 -1.04 1.89
H -0.09 2.48 -0.12
SMILES: NC/C=C\C=C\F

18
C6H8N2O2
C -0.06 -0.24 1.48
N 0.55 0.29 0.29
C -0.20 1.12 -0.50
H 0.71 -0.49 2.22
H -1.93 -2.73 2.15
C 0.04 1.41 -1.79
H 2.31 0.21 -0.81
C -0.89 -1.49 1.23
N -1.42 3.14 -3.02
H 0.84 0.95 -2.36
C 1.62 -0.47 -0.32
H 2.15 -1.01 0.46
O -1.41 -1.95 2.38
H -1.03 1.59 0.01
O -1.06 -2.00 0.16
C -0.77 2.36 -2.46
H 1.24 -1.19 -1.05
H -0.70 0.51 1.94
SMILES: CN(/C=C/C#N)CC(=O)O